# Proton affinities, calculated (isolated molecules, 298.15 K, ±2 kJ/mol)

## CC(C)(C)C=CC(C=O)c1ccc(N)cc1

ion formed,atom,proton affinity (kJ/mol)
CC(C)(C)C=CC(C=O)c1ccc([NH3+])cc1,N,888.9
CC(C)(C)C=CC(C=[OH+])c1ccc(N)cc1,O,874.5

## CSC1(CO)CC1

ion formed,atom,proton affinity (kJ/mol)
C[SH+]C1(CO)CC1,S,860.1
CSC1(C[OH2+])CC1,O,822.1

## CCC(=O)OCCc1ccccc1

ion formed,atom,proton affinity (kJ/mol)
CCC(=[OH+])OCCc1ccccc1,O,864.0
CCC(=O)[OH+]CCc1ccccc1,O,788.7